## Effects of one substituent (computed, gas phase, 298.15 K, machine-learned potential, ±3 kJ/mol)

### Bond dissociation enthalpy

substituent: molecule; product; bond dissociation enthalpy (kJ/mol)
amino: CN(CN)C(=O)CC#N; [CH2]N(CN)C(=O)CC#N + [H]; 388.7
cyclopropyl: CN(CC1CC1)C(=O)CC#N; [CH2]N(CC1CC1)C(=O)CC#N + [H]; 388.9
methyl: CCN(C)C(=O)CC#N; [CH2]N(CC)C(=O)CC#N + [H]; 389.1
aminomethyl: CN(CCN)C(=O)CC#N; [CH2]N(CCN)C(=O)CC#N + [H]; 389.4
H: CN(C)C(=O)CC#N; [CH2]N(C)C(=O)CC#N + [H]; 390.4
hydroxymethyl: CN(CCO)C(=O)CC#N; [CH2]N(CCO)C(=O)CC#N + [H]; 390.4
4-methylphenyl: Cc1ccc(CN(C)C(=O)CC#N)cc1; [CH2]N(Cc1ccc(C)cc1)C(=O)CC#N + [H]; 392.7
phenyl: CN(Cc1ccccc1)C(=O)CC#N; [CH2]N(Cc1ccccc1)C(=O)CC#N + [H]; 393.0
vinyl: C=CCN(C)C(=O)CC#N; [CH2]N(CC=C)C(=O)CC#N + [H]; 393.1
methoxy: COCN(C)C(=O)CC#N; [CH2]N(COC)C(=O)CC#N + [H]; 393.9
ethynyl: C#CCN(C)C(=O)CC#N; C#CCN([CH2])C(=O)CC#N + [H]; 394.9
acetyl: CC(=O)CN(C)C(=O)CC#N; [CH2]N(CC(C)=O)C(=O)CC#N + [H]; 394.9
formyl: CN(CC=O)C(=O)CC#N; [CH2]N(CC=O)C(=O)CC#N + [H]; 395.0
trifluoromethyl: CN(CC(F)(F)F)C(=O)CC#N; [CH2]N(CC(F)(F)F)C(=O)CC#N + [H]; 395.3
carbamoyl: CN(CC(N)=O)C(=O)CC#N; [CH2]N(CC(N)=O)C(=O)CC#N + [H]; 395.5
cyano: CN(CC#N)C(=O)CC#N; [CH2]N(CC#N)C(=O)CC#N + [H]; 396.9
chloro: CN(CCl)C(=O)CC#N; [CH2]N(CCl)C(=O)CC#N + [H]; 397.9
mercapto: CN(CS)C(=O)CC#N; [CH2]N(CS)C(=O)CC#N + [H]; 398.2
benzyl: CN(CCc1ccccc1)C(=O)CC#N; [CH2]N(CCc1ccccc1)C(=O)CC#N + [H]; 398.6
methoxycarbonyl: COC(=O)CN(C)C(=O)CC#N; [CH2]N(CC(=O)OC)C(=O)CC#N + [H]; 399.7

cyano: N#CCC(=O)Cc1ccc(C(F)(F)F)cc1; [CH2]C#N + O=[C]Cc1ccc(C(F)(F)F)cc1; 317.7
carboxy: O=C(O)CC(=O)Cc1ccc(C(F)(F)F)cc1; [CH2]C(=O)O + O=[C]Cc1ccc(C(F)(F)F)cc1; 332.5
hydroxy: O=C(CO)Cc1ccc(C(F)(F)F)cc1; O=[C]Cc1ccc(C(F)(F)F)cc1 + [CH2]O; 345.9
H: CC(=O)Cc1ccc(C(F)(F)F)cc1; [CH3] + O=[C]Cc1ccc(C(F)(F)F)cc1; 355.8
isopropyl: CC(C)CC(=O)Cc1ccc(C(F)(F)F)cc1; [CH2]C(C)C + O=[C]Cc1ccc(C(F)(F)F)cc1; 357.4
cyanomethyl: N#CCCC(=O)Cc1ccc(C(F)(F)F)cc1; [CH2]CC#N + O=[C]Cc1ccc(C(F)(F)F)cc1; 357.7
methoxymethyl: COCCC(=O)Cc1ccc(C(F)(F)F)cc1; [CH2]COC + O=[C]Cc1ccc(C(F)(F)F)cc1; 358.0
2-hydroxyethyl: O=C(CCCO)Cc1ccc(C(F)(F)F)cc1; O=[C]Cc1ccc(C(F)(F)F)cc1 + [CH2]CCO; 363.0

### Hydration of the carbonyl group with O

substituent: molecule; product; reaction enthalpy (kJ/mol)
cyano: N#Cc1cccc(C(=O)Cc2ccccc2)c1; N#Cc1cccc(C(O)(O)Cc2ccccc2)c1; -23.8
fluoro: O=C(Cc1ccccc1)c1cccc(F)c1; OC(O)(Cc1ccccc1)c1cccc(F)c1; -22.9
hydroxymethyl: O=C(Cc1ccccc1)c1cccc(CO)c1; OCc1cccc(C(O)(O)Cc2ccccc2)c1; -22.8
nitro: O=C(Cc1ccccc1)c1cccc([N+](=O)[O-])c1; O=[N+]([O-])c1cccc(C(O)(O)Cc2ccccc2)c1; -22.8
chloro: O=C(Cc1ccccc1)c1cccc(Cl)c1; OC(O)(Cc1ccccc1)c1cccc(Cl)c1; -22.8
ethynyl: C#Cc1cccc(C(=O)Cc2ccccc2)c1; C#Cc1cccc(C(O)(O)Cc2ccccc2)c1; -21.8
mercapto: O=C(Cc1ccccc1)c1cccc(S)c1; OC(O)(Cc1ccccc1)c1cccc(S)c1; -21.7
H: O=C(Cc1ccccc1)c1ccccc1; OC(O)(Cc1ccccc1)c1ccccc1; -20.9
vinyl: C=Cc1cccc(C(=O)Cc2ccccc2)c1; C=Cc1cccc(C(O)(O)Cc2ccccc2)c1; -20.7
dimethylamino: CN(C)c1cccc(C(=O)Cc2ccccc2)c1; CN(C)c1cccc(C(O)(O)Cc2ccccc2)c1; -20.5
carboxy: O=C(O)c1cccc(C(=O)Cc2ccccc2)c1; O=C(O)c1cccc(C(O)(O)Cc2ccccc2)c1; -20.5
hydroxy: O=C(Cc1ccccc1)c1cccc(O)c1; Oc1cccc(C(O)(O)Cc2ccccc2)c1; -20.3
methyl: Cc1cccc(C(=O)Cc2ccccc2)c1; Cc1cccc(C(O)(O)Cc2ccccc2)c1; -20.3
methoxy: COc1cccc(C(=O)Cc2ccccc2)c1; COc1cccc(C(O)(O)Cc2ccccc2)c1; -20.1
cyclopropyl: O=C(Cc1ccccc1)c1cccc(C2CC2)c1; OC(O)(Cc1ccccc1)c1cccc(C2CC2)c1; -19.9
amino: Nc1cccc(C(=O)Cc2ccccc2)c1; Nc1cccc(C(O)(O)Cc2ccccc2)c1; -19.2
ethyl: CCc1cccc(C(=O)Cc2ccccc2)c1; CCc1cccc(C(O)(O)Cc2ccccc2)c1; -19.1
isopropyl: CC(C)c1cccc(C(=O)Cc2ccccc2)c1; CC(C)c1cccc(C(O)(O)Cc2ccccc2)c1; -18.6
aminomethyl: NCc1cccc(C(=O)Cc2ccccc2)c1; NCc1cccc(C(O)(O)Cc2ccccc2)c1; -18.5
methylthio: CSc1cccc(C(=O)Cc2ccccc2)c1; CSc1cccc(C(O)(O)Cc2ccccc2)c1; -18.4